Bond strengths, calculated (isolated molecules, 298.15 K, ±1.8 kJ/mol)

NS(=O)(=O)COc1ccccc1:

| bond | radicals formed | bond dissociation enthalpy (kJ/mol) |
| --- | --- | --- |
| N-S | amino radical ([NH2]) + O=[S](=O)COc1ccccc1 | 323.8 |
| C-S | N[S](=O)=O + [CH2]Oc1ccccc1 | 286.3 |
| C-O | [CH2]S(N)(=O)=O + phenoxy radical ([O]c1ccccc1) | 271.5 |
| C-O | NS(=O)(=O)C[O] + phenyl radical ([c]1ccccc1) | 424.0 |
| N-H | [NH]S(=O)(=O)COc1ccccc1 + hydrogen atom ([H]) | 454.3 |
| C-H | NS(=O)(=O)[CH]Oc1ccccc1 + hydrogen atom ([H]) | 403.6 |
| C-H | NS(=O)(=O)COc1[c]cccc1 + hydrogen atom ([H]) | 473.2 |
| C-H | NS(=O)(=O)COc1c[c]ccc1 + hydrogen atom ([H]) | 472.2 |
| C-H | NS(=O)(=O)COc1cc[c]cc1 + hydrogen atom ([H]) | 475.9 |

NS(=O)(=O)CS:

| bond | radicals formed | bond dissociation enthalpy (kJ/mol) |
| --- | --- | --- |
| N-S | amino radical ([NH2]) + O=[S](=O)CS | 329.1 |
| C-S | N[S](=O)=O + [CH2]S | 283.3 |
| C-S | [CH2]S(N)(=O)=O + sulfanyl radical ([SH]) | 319.1 |
| N-H | [NH]S(=O)(=O)CS + hydrogen atom ([H]) | 448.7 |
| C-H | NS(=O)(=O)[CH]S + hydrogen atom ([H]) | 389.2 |
| S-H | NS(=O)(=O)C[S] + hydrogen atom ([H]) | 370.6 |

NS(=O)(=O)C[SiH3]:

| bond | radicals formed | bond dissociation enthalpy (kJ/mol) |
| --- | --- | --- |
| N-S | amino radical ([NH2]) + O=[S](=O)C[SiH3] | 324.4 |
| C-S | N[S](=O)=O + [CH2][SiH3] | 306.3 |
| C-Si | [CH2]S(N)(=O)=O + [SiH3] | 374.8 |
| N-H | [NH]S(=O)(=O)C[SiH3] + hydrogen atom ([H]) | 443.1 |
| C-H | NS(=O)(=O)[CH][SiH3] + hydrogen atom ([H]) | 417.4 |
| Si-H | NS(=O)(=O)C[SiH2] + hydrogen atom ([H]) | 387.4 |